**Isomers of C9H9N, computed (isolated molecules, 298.15 K, ±0.8 kJ/mol)**

{"isomer": "C#CC/C(=C/C#N)C1CC1", "delta_h_relative_to_the_lowest_isomer_listed_kj_per_mol": 0}
{"isomer": "C#CC/C(=C\\C#N)C1CC1", "delta_h_relative_to_the_lowest_isomer_listed_kj_per_mol": 0}